Dissociation curves, computed (gas phase, molecules kept rigid in the shapes that they have in contact, zero with the same shapes far apart, machine-learned potential, ±0.1 kcal/mol)

CCCC=C=O and CC (ethane), C···C:

{"distance_angstrom": 3.35, "energy_kcal_per_mol": -0.8}
{"distance_angstrom": 3.55, "energy_kcal_per_mol": -1.8}
{"distance_angstrom": 3.75, "energy_kcal_per_mol": -2.0}
{"distance_angstrom": 3.95, "energy_kcal_per_mol": -1.9}
{"distance_angstrom": 4.15, "energy_kcal_per_mol": -1.6}
{"distance_angstrom": 4.45, "energy_kcal_per_mol": -1.2}
{"distance_angstrom": 4.75, "energy_kcal_per_mol": -0.9}
{"distance_angstrom": 5.25, "energy_kcal_per_mol": -0.5}
{"distance_angstrom": 5.75, "energy_kcal_per_mol": -0.3}
{"distance_angstrom": 6.75, "energy_kcal_per_mol": -0.1}
{"distance_angstrom": 7.75, "energy_kcal_per_mol": -0.1}
{"distance_angstrom": 9.75, "energy_kcal_per_mol": 0.0}

CC[C@@H](Cl)CF and C=C (ethylene), Cl···C:

{"distance_angstrom": 3.34, "energy_kcal_per_mol": -1.1}
{"distance_angstrom": 3.54, "energy_kcal_per_mol": -2.0}
{"distance_angstrom": 3.74, "energy_kcal_per_mol": -2.2}
{"distance_angstrom": 3.94, "energy_kcal_per_mol": -2.0}
{"distance_angstrom": 4.14, "energy_kcal_per_mol": -1.8}
{"distance_angstrom": 4.44, "energy_kcal_per_mol": -1.4}
{"distance_angstrom": 4.74, "energy_kcal_per_mol": -1.0}
{"distance_angstrom": 5.24, "energy_kcal_per_mol": -0.6}
{"distance_angstrom": 5.74, "energy_kcal_per_mol": -0.4}
{"distance_angstrom": 6.74, "energy_kcal_per_mol": -0.1}
{"distance_angstrom": 7.74, "energy_kcal_per_mol": -0.1}
{"distance_angstrom": 9.74, "energy_kcal_per_mol": 0.0}

NC(N)=[NH2+] (guanidinium) and C1CCCCC1 (cyclohexane), H···C:

{"distance_angstrom": 1.97, "energy_kcal_per_mol": -4.2}
{"distance_angstrom": 2.17, "energy_kcal_per_mol": -7.3}
{"distance_angstrom": 2.37, "energy_kcal_per_mol": -8.0}
{"distance_angstrom": 2.57, "energy_kcal_per_mol": -7.6}
{"distance_angstrom": 2.77, "energy_kcal_per_mol": -6.8}
{"distance_angstrom": 3.07, "energy_kcal_per_mol": -5.4}
{"distance_angstrom": 3.37, "energy_kcal_per_mol": -4.2}
{"distance_angstrom": 3.87, "energy_kcal_per_mol": -2.7}
{"distance_angstrom": 4.37, "energy_kcal_per_mol": -1.8}
{"distance_angstrom": 5.37, "energy_kcal_per_mol": -0.9}
{"distance_angstrom": 6.37, "energy_kcal_per_mol": -0.5}
{"distance_angstrom": 8.37, "energy_kcal_per_mol": -0.2}

CC(N)=O (acetamide) and O=c1cc[nH]c(=O)[nH]1 (uracil), O···H:

{"distance_angstrom": 1.37, "energy_kcal_per_mol": -3.7}
{"distance_angstrom": 1.57, "energy_kcal_per_mol": -13.3}
{"distance_angstrom": 1.77, "energy_kcal_per_mol": -15.3}
{"distance_angstrom": 1.97, "energy_kcal_per_mol": -14.3}
{"distance_angstrom": 2.17, "energy_kcal_per_mol": -12.2}
{"distance_angstrom": 2.47, "energy_kcal_per_mol": -9.0}
{"distance_angstrom": 2.77, "energy_kcal_per_mol": -6.4}
{"distance_angstrom": 3.27, "energy_kcal_per_mol": -3.6}
{"distance_angstrom": 3.77, "energy_kcal_per_mol": -2.1}
{"distance_angstrom": 4.77, "energy_kcal_per_mol": -0.8}
{"distance_angstrom": 5.77, "energy_kcal_per_mol": -0.3}
{"distance_angstrom": 7.77, "energy_kcal_per_mol": -0.1}

OCC/C=N/O and ClC(Cl)Cl (chloroform), H···Cl:

{"distance_angstrom": 2.28, "energy_kcal_per_mol": -2.1}
{"distance_angstrom": 2.48, "energy_kcal_per_mol": -5.6}
{"distance_angstrom": 2.68, "energy_kcal_per_mol": -6.4}
{"distance_angstrom": 2.88, "energy_kcal_per_mol": -6.0}
{"distance_angstrom": 3.08, "energy_kcal_per_mol": -5.2}
{"distance_angstrom": 3.38, "energy_kcal_per_mol": -3.8}
{"distance_angstrom": 3.68, "energy_kcal_per_mol": -2.7}
{"distance_angstrom": 4.18, "energy_kcal_per_mol": -1.5}
{"distance_angstrom": 4.68, "energy_kcal_per_mol": -0.8}
{"distance_angstrom": 5.68, "energy_kcal_per_mol": -0.2}
{"distance_angstrom": 6.68, "energy_kcal_per_mol": -0.1}
{"distance_angstrom": 8.68, "energy_kcal_per_mol": 0.0}

COC(C)=O (methyl acetate) and COC (dimethyl ether), C···O:

{"distance_angstrom": 2.48, "energy_kcal_per_mol": -1.7}
{"distance_angstrom": 2.68, "energy_kcal_per_mol": -3.9}
{"distance_angstrom": 2.88, "energy_kcal_per_mol": -4.3}
{"distance_angstrom": 3.08, "energy_kcal_per_mol": -4.1}
{"distance_angstrom": 3.28, "energy_kcal_per_mol": -3.5}
{"distance_angstrom": 3.58, "energy_kcal_per_mol": -2.7}
{"distance_angstrom": 3.88, "energy_kcal_per_mol": -2.0}
{"distance_angstrom": 4.38, "energy_kcal_per_mol": -1.2}
{"distance_angstrom": 4.88, "energy_kcal_per_mol": -0.7}
{"distance_angstrom": 5.88, "energy_kcal_per_mol": -0.3}
{"distance_angstrom": 6.88, "energy_kcal_per_mol": -0.2}
{"distance_angstrom": 8.88, "energy_kcal_per_mol": -0.1}